Conformers, calculated (gas phase, atoms numbered as in the SMILES, hydrogens last, machine-learned potential, ±0.1 kcal/mol)

**CC#CCOCc1ccc(N)cc1**

{"conformer": "1", "shape": "C3-C4-O5-C6 62°; C4-O5-C6-C7 62°; O5-C6-C7-C8 66°; C9-C10-N11-H23 156°", "energy_above_the_lowest_kcal_per_mol": 0.00}
{"conformer": "2", "shape": "C3-C4-O5-C6 -63°; C4-O5-C6-C7 -63°; O5-C6-C7-C8 -63°; C9-C10-N11-H23 -27°", "energy_above_the_lowest_kcal_per_mol": 0.02}
{"conformer": "3", "shape": "C3-C4-O5-C6 -67°; C4-O5-C6-C7 176°; O5-C6-C7-C8 -67°; C9-C10-N11-H23 28°", "energy_above_the_lowest_kcal_per_mol": 1.21}
{"conformer": "4", "shape": "C3-C4-O5-C6 -68°; C4-O5-C6-C7 173°; O5-C6-C7-C8 -56°; C9-C10-N11-H23 28°", "energy_above_the_lowest_kcal_per_mol": 1.28}
{"conformer": "5", "shape": "C3-C4-O5-C6 179°; C4-O5-C6-C7 67°; O5-C6-C7-C8 -134°; C9-C10-N11-H23 -157°", "energy_above_the_lowest_kcal_per_mol": 1.53}

**CC(=O)CCOCC(F)(F)F**

{"conformer": "1", "shape": "C1-C2-C4-C5 -166°; C2-C4-C5-O6 69°; C4-C5-O6-C7 -133°; C5-O6-C7-C8 -82°; O6-C7-C8-F9 -60°", "energy_above_the_lowest_kcal_per_mol": 0.00}
{"conformer": "2", "shape": "C1-C2-C4-C5 180°; C2-C4-C5-O6 -180°; C4-C5-O6-C7 -180°; C5-O6-C7-C8 -180°; O6-C7-C8-F9 -180°", "energy_above_the_lowest_kcal_per_mol": 0.63}
{"conformer": "3", "shape": "C1-C2-C4-C5 -115°; C2-C4-C5-O6 64°; C4-C5-O6-C7 -175°; C5-O6-C7-C8 -178°; O6-C7-C8-F9 -179°", "energy_above_the_lowest_kcal_per_mol": 0.65}
{"conformer": "4", "shape": "C1-C2-C4-C5 -165°; C2-C4-C5-O6 84°; C4-C5-O6-C7 -84°; C5-O6-C7-C8 118°; O6-C7-C8-F9 -60°", "energy_above_the_lowest_kcal_per_mol": 0.74}

**CC(=O)CCOCC(F)F**

{"conformer": "1", "shape": "C1-C2-C4-C5 -157°; C2-C4-C5-O6 72°; C4-C5-O6-C7 -153°; C5-O6-C7-C8 88°; O6-C7-C8-F9 -174°", "energy_above_the_lowest_kcal_per_mol": 0.00}
{"conformer": "2", "shape": "C1-C2-C4-C5 175°; C2-C4-C5-O6 -179°; C4-C5-O6-C7 179°; C5-O6-C7-C8 -177°; O6-C7-C8-F9 -172°", "energy_above_the_lowest_kcal_per_mol": 0.07}
{"conformer": "3", "shape": "C1-C2-C4-C5 161°; C2-C4-C5-O6 -69°; C4-C5-O6-C7 172°; C5-O6-C7-C8 -79°; O6-C7-C8-F9 -162°", "energy_above_the_lowest_kcal_per_mol": 0.32}
{"conformer": "4", "shape": "C1-C2-C4-C5 -178°; C2-C4-C5-O6 -177°; C4-C5-O6-C7 175°; C5-O6-C7-C8 90°; O6-C7-C8-F9 173°", "energy_above_the_lowest_kcal_per_mol": 0.61}

**CC(=O)CCOCCC(=O)O**

{"conformer": "1", "shape": "C1-C2-C4-C5 -123°; C2-C4-C5-O6 62°; C4-C5-O6-C7 -160°; C5-O6-C7-C8 142°; O6-C7-C8-C9 -51°", "energy_above_the_lowest_kcal_per_mol": 0.00}
{"conformer": "2", "shape": "C1-C2-C4-C5 -114°; C2-C4-C5-O6 63°; C4-C5-O6-C7 -175°; C5-O6-C7-C8 -172°; O6-C7-C8-C9 69°", "energy_above_the_lowest_kcal_per_mol": 0.63}
{"conformer": "3", "shape": "C1-C2-C4-C5 -111°; C2-C4-C5-O6 63°; C4-C5-O6-C7 -177°; C5-O6-C7-C8 179°; O6-C7-C8-C9 180°", "energy_above_the_lowest_kcal_per_mol": 1.04}
{"conformer": "4", "shape": "C1-C2-C4-C5 -64°; C2-C4-C5-O6 76°; C4-C5-O6-C7 -175°; C5-O6-C7-C8 175°; O6-C7-C8-C9 -69°", "energy_above_the_lowest_kcal_per_mol": 1.29}
{"conformer": "5", "shape": "C1-C2-C4-C5 177°; C2-C4-C5-O6 178°; C4-C5-O6-C7 -85°; C5-O6-C7-C8 159°; O6-C7-C8-C9 -70°", "energy_above_the_lowest_kcal_per_mol": 1.55}

**CC(=O)CCOCCCO**

{"conformer": "1", "shape": "C1-C2-C4-C5 115°; C2-C4-C5-O6 -64°; C4-C5-O6-C7 176°; C5-O6-C7-C8 179°; O6-C7-C8-C9 -61°; hydrogen bond O10-H···O6 1.97 Å", "energy_above_the_lowest_kcal_per_mol": 0.00}
{"conformer": "2", "shape": "C1-C2-C4-C5 45°; C2-C4-C5-O6 55°; C4-C5-O6-C7 -170°; C5-O6-C7-C8 168°; O6-C7-C8-C9 -59°", "energy_above_the_lowest_kcal_per_mol": 1.72}
{"conformer": "3", "shape": "C1-C2-C4-C5 171°; C2-C4-C5-O6 -176°; C4-C5-O6-C7 -80°; C5-O6-C7-C8 -176°; O6-C7-C8-C9 58°; hydrogen bond O10-H···O6 1.99 Å", "energy_above_the_lowest_kcal_per_mol": 1.82}
{"conformer": "4", "shape": "C1-C2-C4-C5 -177°; C2-C4-C5-O6 180°; C4-C5-O6-C7 -179°; C5-O6-C7-C8 177°; O6-C7-C8-C9 50°", "energy_above_the_lowest_kcal_per_mol": 1.90}
{"conformer": "5", "shape": "C1-C2-C4-C5 -109°; C2-C4-C5-O6 62°; C4-C5-O6-C7 -176°; C5-O6-C7-C8 178°; O6-C7-C8-C9 -64°", "energy_above_the_lowest_kcal_per_mol": 2.39}

**CC(=O)CCOCOC(C)=O**

{"conformer": "1", "shape": "C1-C2-C4-C5 -158°; C2-C4-C5-O6 85°; C4-C5-O6-C7 -81°; C5-O6-C7-O8 83°; O6-C7-O8-C9 179°", "energy_above_the_lowest_kcal_per_mol": 0.00}
{"conformer": "2", "shape": "C1-C2-C4-C5 180°; C2-C4-C5-O6 174°; C4-C5-O6-C7 69°; C5-O6-C7-O8 69°; O6-C7-O8-C9 -102°", "energy_above_the_lowest_kcal_per_mol": 0.20}
{"conformer": "3", "shape": "C1-C2-C4-C5 130°; C2-C4-C5-O6 -66°; C4-C5-O6-C7 170°; C5-O6-C7-O8 71°; O6-C7-O8-C9 176°", "energy_above_the_lowest_kcal_per_mol": 0.47}
{"conformer": "4", "shape": "C1-C2-C4-C5 -179°; C2-C4-C5-O6 180°; C4-C5-O6-C7 177°; C5-O6-C7-O8 71°; O6-C7-O8-C9 177°", "energy_above_the_lowest_kcal_per_mol": 0.49}
{"conformer": "5", "shape": "C1-C2-C4-C5 -75°; C2-C4-C5-O6 -69°; C4-C5-O6-C7 93°; C5-O6-C7-O8 88°; O6-C7-O8-C9 -99°", "energy_above_the_lowest_kcal_per_mol": 1.37}